**Vibrations (calculated, isolated molecules, harmonic)**

**N#Cc1cc(C(=O)N[C@@H]2CN[C@H](S)OC2)nc(/C(Br)=N/O)n1, C11H11BrN6O3S**

Frequencies (harmonic, cm-1): 5, 7, 25, 36, 53, 77, 89, 95, 142, 151, 153, 175, 200, 202, 245, 264, 278, 284, 304, 342, 360, 380, 385, 406, 429, 438, 471, 477, 491, 522, 559, 567, 575, 609, 638, 654, 692, 723, 762, 787, 804, 812, 832, 869, 918, 925, 933, 957, 979, 1003, 1012, 1043, 1073, 1100, 1122, 1144, 1163, 1165, 1185, 1219, 1236, 1250, 1299, 1324, 1332, 1350, 1366, 1383, 1396, 1412, 1426, 1435, 1440, 1491, 1497, 1508, 1567, 1588, 1624, 1642, 1748, 2293, 2709, 3008, 3052, 3082, 3119, 3122, 3137, 3238, 3540, 3574, 3812
Zero-point energy: 611.9 kJ/mol
Entropy at 298.15 K (vibrations below 60 cm^-1 counted as 60): 636.0 J/(mol K)
Rotational constants (GHz): 0.320, 0.091, 0.073

**COC(=O)/C=C/N(C)CCF, C7H12FNO2**

Frequencies (harmonic, cm-1): 32, 52, 89, 104, 123, 139, 154, 189, 229, 259, 282, 327, 359, 400, 456, 524, 566, 732, 750, 817, 836, 886, 965, 977, 1002, 1064, 1090, 1112, 1132, 1152, 1186, 1194, 1222, 1246, 1280, 1291, 1333, 1388, 1406, 1428, 1446, 1465, 1478, 1485, 1494, 1495, 1510, 1512, 1529, 1680, 1758, 3024, 3049, 3057, 3061, 3091, 3102, 3119, 3140, 3149, 3172, 3172, 3233
Zero-point energy: 502.4 kJ/mol
Entropy at 298.15 K (vibrations below 60 cm^-1 counted as 60): 465.5 J/(mol K)
Rotational constants (GHz): 2.718, 0.405, 0.388

**CO[C@@H]1C[C@@H]1/C=C\C(C)C, C9H16O**

Frequencies (harmonic, cm-1): 21, 30, 108, 135, 169, 195, 216, 231, 255, 285, 326, 360, 397, 444, 523, 605, 654, 768, 785, 814, 844, 883, 929, 955, 973, 977, 1004, 1038, 1059, 1088, 1117, 1129, 1138, 1166, 1190, 1198, 1207, 1229, 1268, 1286, 1325, 1344, 1358, 1399, 1402, 1417, 1460, 1476, 1493, 1496, 1497, 1500, 1509, 1516, 1516, 1709, 3006, 3026, 3028, 3054, 3070, 3098, 3105, 3111, 3113, 3116, 3123, 3144, 3148, 3163, 3185, 3244
Zero-point energy: 611.0 kJ/mol
Entropy at 298.15 K (vibrations below 60 cm^-1 counted as 60): 442.9 J/(mol K)
Rotational constants (GHz): 2.416, 0.633, 0.554

**NCc1c[nH]c(-c2ccccc2)n1, C10H11N3**

Frequencies (harmonic, cm-1): 30, 60, 89, 121, 157, 241, 281, 318, 351, 406, 431, 461, 494, 534, 625, 644, 689, 702, 714, 738, 774, 786, 855, 889, 929, 932, 969, 989, 1009, 1012, 1018, 1047, 1096, 1101, 1109, 1120, 1164, 1174, 1200, 1270, 1314, 1325, 1353, 1371, 1389, 1402, 1450, 1490, 1497, 1517, 1577, 1608, 1633, 1660, 1670, 3054, 3100, 3170, 3186, 3196, 3208, 3214, 3275, 3492, 3573, 3679
Zero-point energy: 520.0 kJ/mol
Entropy at 298.15 K (vibrations below 60 cm^-1 counted as 60): 438.0 J/(mol K)
Rotational constants (GHz): 2.188, 0.412, 0.359

**C#C[C@@H]1CN[C@@](O)(Cl)[C@@]2(CC)NCN[C@H]12, C10H16ClN3O**

Frequencies (harmonic, cm-1): 78, 101, 116, 139, 168, 178, 192, 237, 248, 271, 283, 315, 331, 336, 368, 383, 396, 407, 446, 464, 533, 562, 616, 633, 646, 655, 676, 724, 747, 776, 798, 839, 855, 910, 951, 975, 982, 1004, 1014, 1025, 1089, 1094, 1113, 1118, 1131, 1182, 1188, 1206, 1218, 1246, 1260, 1291, 1296, 1315, 1338, 1365, 1370, 1377, 1416, 1424, 1426, 1447, 1462, 1468, 1499, 1500, 1504, 1511, 1512, 1542, 2174, 2970, 2990, 3002, 3035, 3037, 3044, 3089, 3095, 3118, 3134, 3165, 3461, 3509, 3557, 3568, 3810
Zero-point energy: 688.1 kJ/mol
Entropy at 298.15 K (vibrations below 60 cm^-1 counted as 60): 487.0 J/(mol K)
Rotational constants (GHz): 0.747, 0.544, 0.461